Conformers, calculated (isolated molecules, atoms numbered as in the SMILES, hydrogens last, ±0.1 kcal/mol)

**C[C@@H](CC(=O)O)OC(=O)CCCO**

conformer: shape | energy above the lowest (kcal/mol)
1: C1-C2-C3-C4 -175°; C2-C3-C4-O5 18°; C3-C4-O6-H20 -178°; C1-C2-O7-C8 86°; C2-O7-C8-O9 -2°; hydrogen bond O13-H···O9 2.16 Å | 0.00
2: C1-C2-C3-C4 -71°; C2-C3-C4-O5 -10°; C3-C4-O6-H20 178°; C1-C2-O7-C8 83°; C2-O7-C8-O9 4°; hydrogen bond O13-H···O9 2.01 Å | 1.08
3: C1-C2-C3-C4 -179°; C2-C3-C4-O5 -94°; C3-C4-O6-H20 -174°; C1-C2-O7-C8 146°; C2-O7-C8-O9 0°; hydrogen bond O13-H···O9 1.94 Å | 1.56
4: C1-C2-C3-C4 -174°; C2-C3-C4-O5 19°; C3-C4-O6-H20 -178°; C1-C2-O7-C8 85°; C2-O7-C8-O9 -2° | 1.78
5: C1-C2-C3-C4 64°; C2-C3-C4-O5 85°; C3-C4-O6-H20 179°; C1-C2-O7-C8 161°; C2-O7-C8-O9 -7°; hydrogen bond O13-H···O9 1.99 Å | 2.09

**C[C@@H](CC(=O)O)OC(=O)CN(C)C**

1: C1-C2-C3-C4 -70°; C2-C3-C4-O5 -7°; C3-C4-O6-H20 178°; C1-C2-O7-C8 159°; C2-O7-C8-O9 2° | 0.00
2: C1-C2-C3-C4 -176°; C2-C3-C4-O5 22°; C3-C4-O6-H20 -178°; C1-C2-O7-C8 85°; C2-O7-C8-O9 -5° | 0.13
3: C1-C2-C3-C4 -72°; C2-C3-C4-O5 -5°; C3-C4-O6-H20 178°; C1-C2-O7-C8 160°; C2-O7-C8-O9 2° | 0.53
4: C1-C2-C3-C4 -70°; C2-C3-C4-O5 -7°; C3-C4-O6-H20 178°; C1-C2-O7-C8 159°; C2-O7-C8-O9 2° | 0.62
5: C1-C2-C3-C4 -71°; C2-C3-C4-O5 -9°; C3-C4-O6-H20 178°; C1-C2-O7-C8 82°; C2-O7-C8-O9 2° | 0.98

**C[C@@H](CC(=O)O)OC(=O)Cc1ccc(C#N)cc1**

1: C1-C2-C3-C4 171°; C2-C3-C4-O5 -129°; C3-C4-O6-H25 -178°; C1-C2-O7-C8 89°; C2-O7-C8-O9 -9° | 0.00
2: C1-C2-C3-C4 179°; C2-C3-C4-O5 -90°; C3-C4-O6-H25 -174°; C1-C2-O7-C8 149°; C2-O7-C8-O9 -6° | 1.24
3: C1-C2-C3-C4 -71°; C2-C3-C4-O5 -9°; C3-C4-O6-H25 178°; C1-C2-O7-C8 157°; C2-O7-C8-O9 4° | 1.58
4: C1-C2-C3-C4 -176°; C2-C3-C4-O5 15°; C3-C4-O6-H25 -178°; C1-C2-O7-C8 87°; C2-O7-C8-O9 -5° | 1.63
5: C1-C2-C3-C4 -71°; C2-C3-C4-O5 -9°; C3-C4-O6-H25 178°; C1-C2-O7-C8 81°; C2-O7-C8-O9 1° | 2.53

**C[C@@H](CC(C)(C)C)OC(=O)CC(N)=O**

1: C1-C2-C3-C4 -158°; C2-C3-C4-C5 -52°; C1-C2-O8-C9 88°; C2-O8-C9-O10 -1°; O8-C9-C11-C12 147°; hydrogen bond N13-H···O10 2.00 Å | 0.00
2: C1-C2-C3-C4 -159°; C2-C3-C4-C5 69°; C1-C2-O8-C9 90°; C2-O8-C9-O10 -2°; O8-C9-C11-C12 153°; hydrogen bond N13-H···O10 1.97 Å | 0.02
3: C1-C2-C3-C4 -157°; C2-C3-C4-C5 70°; C1-C2-O8-C9 87°; C2-O8-C9-O10 2°; O8-C9-C11-C12 -146°; hydrogen bond N13-H···O10 1.99 Å | 0.04
4: C1-C2-C3-C4 -95°; C2-C3-C4-C5 55°; C1-C2-O8-C9 157°; C2-O8-C9-O10 -2°; O8-C9-C11-C12 147°; hydrogen bond N13-H···O10 1.99 Å | 1.22
5: C1-C2-C3-C4 -66°; C2-C3-C4-C5 -43°; C1-C2-O8-C9 82°; C2-O8-C9-O10 2°; O8-C9-C11-C12 -149°; hydrogen bond N13-H···O10 1.99 Å | 2.05

**C[C@@H](CC(C)(C)C)OC(=O)CC=O**

1: C1-C2-C3-C4 -158°; C2-C3-C4-C5 -53°; C1-C2-O8-C9 92°; C2-O8-C9-O10 -1°; O8-C9-C11-C12 157° | 0.00
2: C1-C2-C3-C4 -159°; C2-C3-C4-C5 69°; C1-C2-O8-C9 87°; C2-O8-C9-O10 0°; O8-C9-C11-C12 -169° | 0.09
3: C1-C2-C3-C4 -159°; C2-C3-C4-C5 68°; C1-C2-O8-C9 90°; C2-O8-C9-O10 5°; O8-C9-C11-C12 84° | 0.30
4: C1-C2-C3-C4 -160°; C2-C3-C4-C5 -172°; C1-C2-O8-C9 89°; C2-O8-C9-O10 -3°; O8-C9-C11-C12 6° | 0.51
5: C1-C2-C3-C4 -167°; C2-C3-C4-C5 58°; C1-C2-O8-C9 85°; C2-O8-C9-O10 0°; O8-C9-C11-C12 6° | 0.75

**C[C@@H](CC(C)(C)C)OC(=O)CCF**

1: C1-C2-C3-C4 -167°; C2-C3-C4-C5 58°; C1-C2-O8-C9 87°; C2-O8-C9-O10 -1°; O8-C9-C11-C12 -134° | 0.00
2: C1-C2-C3-C4 -158°; C2-C3-C4-C5 -53°; C1-C2-O8-C9 87°; C2-O8-C9-O10 0°; O8-C9-C11-C12 178° | 0.02
3: C1-C2-C3-C4 -159°; C2-C3-C4-C5 -54°; C1-C2-O8-C9 86°; C2-O8-C9-O10 2°; O8-C9-C11-C12 43° | 0.49
4: C1-C2-C3-C4 -158°; C2-C3-C4-C5 68°; C1-C2-O8-C9 87°; C2-O8-C9-O10 1°; O8-C9-C11-C12 82° | 1.11
5: C1-C2-C3-C4 -94°; C2-C3-C4-C5 55°; C1-C2-O8-C9 157°; C2-O8-C9-O10 -2°; O8-C9-C11-C12 177° | 1.24